Relaxed molecules: calculated positions (Å); atoms in the order of the SMILES, hydrogens last

atom,x (Å),y (Å),z (Å)
C1,0.002,3.691,-0.441
C2,-0.022,2.485,-0.530
C3,-0.045,1.070,-0.665
C4,-0.032,0.237,0.391
C5,-0.038,-1.217,0.295
C6,-0.214,-1.964,1.400
N7,0.069,-1.763,-0.988
H8,0.021,4.748,-0.354
H9,-0.098,0.677,-1.671
H10,-0.017,0.648,1.392
H11,-0.220,-3.044,1.359
H12,-0.381,-1.489,2.353
H13,0.772,-1.318,-1.557
H14,0.202,-2.762,-0.982

SMILES: C#C/C=C/C(=C)N


atom,x (Å),y (Å),z (Å)
C1,2.863,1.120,-1.395
C2,2.307,1.066,-0.006
O3,2.796,1.556,0.973
O4,1.136,0.368,0.001
C5,0.490,0.236,1.215
C6,-0.673,-0.401,1.279
C7,-1.362,-1.010,0.103
C8,-2.860,-0.884,0.187
O9,-3.489,-0.498,1.135
O10,-3.446,-1.291,-0.959
H11,2.155,1.623,-2.050
H12,3.004,0.110,-1.772
H13,3.807,1.655,-1.384
H14,0.997,0.680,2.055
H15,-1.151,-0.476,2.244
H16,-1.147,-2.080,0.029
H17,-1.026,-0.572,-0.834
H18,-4.397,-1.204,-0.821

SMILES: CC(=O)O/C=C\CC(=O)O


atom,x (Å),y (Å),z (Å)
O1,3.354,-0.609,-0.927
C2,2.193,-0.783,-0.702
O3,1.617,-2.007,-0.704
C4,0.205,-1.888,-0.464
C5,0.028,-0.550,0.246
C6,-1.383,0.005,0.178
C7,-1.522,1.330,0.898
O8,-1.145,1.123,2.254
C9,1.143,0.272,-0.395
S10,0.617,1.006,-1.982
H11,-0.312,-1.907,-1.424
H12,-0.101,-2.740,0.136
H13,0.302,-0.678,1.294
H14,-1.692,0.135,-0.862
H15,-2.069,-0.715,0.631
H16,-2.556,1.678,0.832
H17,-0.880,2.079,0.428
H18,-1.215,1.956,2.722
H19,1.554,1.044,0.249
H20,1.861,1.249,-2.409

SMILES: O=C1OC[C@H](CCO)[C@@H]1S


atom,x (Å),y (Å),z (Å)
C1,0.045,-3.435,-0.147
C2,-0.653,-2.593,0.360
N3,-1.383,-1.607,0.909
C4,-0.966,-0.293,1.013
S5,-1.965,0.826,1.725
N6,0.253,-0.057,0.517
C7,0.831,1.268,0.435
C8,0.457,1.963,-0.852
O9,1.030,1.203,-1.909
H10,0.640,-4.195,-0.590
H11,-2.294,-1.796,1.289
H12,0.700,-0.796,-0.004
H13,0.482,1.844,1.289
H14,1.914,1.161,0.489
H15,-0.630,2.007,-0.938
H16,0.855,2.982,-0.842
H17,0.682,1.521,-2.743

SMILES: C#CNC(=S)NCCO


atom,x (Å),y (Å),z (Å)
C1,-1.807,-2.585,1.915
C2,-1.115,-1.552,1.440
C3,-0.250,-0.685,2.297
S4,-0.938,1.034,2.380
C5,-0.512,1.563,0.755
C6,-1.370,1.509,-0.263
C7,-0.995,1.870,-1.661
C8,-0.858,0.644,-2.553
C9,-0.680,0.914,-4.024
O10,-0.883,-0.480,-2.103
C11,1.154,-0.667,1.821
C12,1.727,-0.994,0.633
C13,3.122,-0.695,0.767
C14,3.282,-0.209,2.021
O15,2.093,-0.183,2.680
H16,-1.770,-2.858,2.962
H17,-2.431,-3.183,1.266
H18,-1.164,-1.293,0.388
H19,-0.283,-1.019,3.335
H20,0.504,1.912,0.604
H21,-2.370,1.128,-0.091
H22,-1.725,2.544,-2.118
H23,-0.036,2.394,-1.683
H24,0.097,1.661,-4.185
H25,-0.432,-0.006,-4.543
H26,-1.607,1.322,-4.427
H27,1.216,-1.392,-0.227
H28,3.896,-0.830,0.033
H29,4.135,0.133,2.577

SMILES: C=C[C@H](S/C=C/CC(C)=O)c1ccco1


atom,x (Å),y (Å),z (Å)
C1,-0.458,1.192,2.434
O2,-0.616,0.322,1.327
C3,0.572,-0.128,0.741
O4,1.434,0.926,0.414
C5,0.156,-0.803,-0.568
C6,-0.582,0.112,-1.503
C7,-1.975,0.144,-1.513
C8,-2.670,0.994,-2.363
C9,-1.957,1.824,-3.215
Cl10,-2.813,2.885,-4.287
C11,-0.568,1.815,-3.228
C12,0.109,0.956,-2.371
N13,1.273,-0.993,1.685
C14,2.486,-1.598,1.150
C15,0.437,-2.016,2.296
H16,-1.457,1.367,2.823
H17,-0.028,2.144,2.122
H18,0.162,0.746,3.213
H19,1.913,1.143,1.219
H20,1.057,-1.179,-1.049
H21,-0.474,-1.654,-0.313
H22,-2.525,-0.499,-0.838
H23,-3.750,1.015,-2.371
H24,-0.032,2.468,-3.900
H25,1.190,0.952,-2.370
H26,3.085,-1.970,1.979
H27,2.275,-2.441,0.480
H28,3.068,-0.859,0.605
H29,0.133,-2.795,1.585
H30,1.011,-2.495,3.088
H31,-0.454,-1.573,2.727

SMILES: CO[C@](O)(Cc1ccc(Cl)cc1)N(C)C


atom,x (Å),y (Å),z (Å)
O1,3.218,-0.575,-0.697
N2,2.569,-0.001,0.165
O3,3.018,0.705,1.058
C4,1.139,-0.167,0.140
C5,0.344,-0.868,-0.670
C6,-0.884,-0.446,0.117
C7,-1.901,0.359,-0.644
F8,-2.834,0.852,0.178
F9,-2.524,-0.396,-1.555
F10,-1.350,1.391,-1.288
C11,0.074,0.384,1.038
H12,0.497,-1.496,-1.531
H13,-1.405,-1.255,0.624
H14,-0.068,1.461,0.992
H15,0.107,0.051,2.072

SMILES: O=[N+]([O-])C1=C[C@H](C(F)(F)F)C1


atom,x (Å),y (Å),z (Å)
C1,2.732,1.479,-0.877
C2,1.469,1.735,-0.546
C3,0.342,0.805,-0.863
C4,-0.796,1.503,-1.574
C5,-1.883,0.543,-1.974
O6,-1.776,-0.653,-2.031
O7,-3.019,1.193,-2.296
O8,-0.229,0.302,0.369
C9,0.315,-0.834,0.842
O10,1.230,-1.417,0.322
C11,-0.378,-1.266,2.107
C12,0.120,-2.622,2.555
Cl13,-0.699,-3.099,4.068
H14,2.999,0.562,-1.383
H15,3.525,2.174,-0.642
H16,1.207,2.645,-0.016
H17,0.696,-0.043,-1.444
H18,-0.422,1.980,-2.483
H19,-1.222,2.290,-0.952
H20,-3.653,0.515,-2.565
H21,-0.192,-0.514,2.875
H22,-1.452,-1.281,1.933
H23,1.185,-2.612,2.754
H24,-0.094,-3.387,1.819

SMILES: C=C[C@H](CC(=O)O)OC(=O)CCCl